**Calculated bond dissociation enthalpy by substituent (isolated molecules, 298.15 K, from a machine-learned potential, ±0.02 eV)**

| substituent | molecule | product | bond dissociation enthalpy (eV) |
| --- | --- | --- | --- |
| nitro | O=[N+]([O-])c1ccc[nH]1 | O=[N+]([O-])c1c[c]c[nH]1 + [H] | 5.206 |
| tert-butyl | CC(C)(C)c1ccc[nH]1 | CC(C)(C)c1c[c]c[nH]1 + [H] | 5.168 |
| acetoxy | CC(=O)Oc1ccc[nH]1 | CC(=O)Oc1c[c]c[nH]1 + [H] | 5.182 |
| amino | Nc1ccc[nH]1 | Nc1c[c]c[nH]1 + [H] | 5.154 |
| dimethylamino | CN(C)c1ccc[nH]1 | CN(C)c1c[c]c[nH]1 + [H] | 5.153 |
| methylthio | CSc1ccc[nH]1 | CSc1c[c]c[nH]1 + [H] | 5.169 |
| chloro | Clc1ccc[nH]1 | Clc1c[c]c[nH]1 + [H] | 5.180 |
| vinyl | C=Cc1ccc[nH]1 | C=Cc1c[c]c[nH]1 + [H] | 5.182 |
| cyclopropyl | c1c[nH]c(C2CC2)c1 | [c]1c[nH]c(C2CC2)c1 + [H] | 5.166 |
| aminomethyl | NCc1ccc[nH]1 | NCc1c[c]c[nH]1 + [H] | 5.166 |
| trifluoromethyl | FC(F)(F)c1ccc[nH]1 | FC(F)(F)c1c[c]c[nH]1 + [H] | 5.202 |
| isopropyl | CC(C)c1ccc[nH]1 | CC(C)c1c[c]c[nH]1 + [H] | 5.168 |
| hydroxy | Oc1ccc[nH]1 | Oc1c[c]c[nH]1 + [H] | 5.168 |
| fluoro | Fc1ccc[nH]1 | Fc1c[c]c[nH]1 + [H] | 5.178 |
| carboxy | O=C(O)c1ccc[nH]1 | O=C(O)c1c[c]c[nH]1 + [H] | 5.138 |
| acetamido | CC(=O)Nc1ccc[nH]1 | CC(=O)Nc1c[c]c[nH]1 + [H] | 5.180 |
| H | pyrrole, c1cc[nH]c1 | [c]1cc[nH]c1 + [H] | 5.174 |
| acetyl | CC(=O)c1ccc[nH]1 | CC(=O)c1c[c]c[nH]1 + [H] | 5.182 |
| methylsulfonyl | CS(=O)(=O)c1ccc[nH]1 | CS(=O)(=O)c1c[c]c[nH]1 + [H] | 5.193 |
| ethynyl | C#Cc1ccc[nH]1 | C#Cc1c[c]c[nH]1 + [H] | 5.186 |
| phenyl | c1ccc(-c2ccc[nH]2)cc1 | [c]1c[nH]c(-c2ccccc2)c1 + [H] | 5.177 |
| methoxycarbonyl | COC(=O)c1ccc[nH]1 | COC(=O)c1c[c]c[nH]1 + [H] | 5.186 |
| bromo | Brc1ccc[nH]1 | Brc1c[c]c[nH]1 + [H] | 5.176 |
| formyl | O=Cc1ccc[nH]1 | O=Cc1c[c]c[nH]1 + [H] | 5.190 |
| hydroxymethyl | OCc1ccc[nH]1 | OCc1c[c]c[nH]1 + [H] | 5.177 |
| ethyl | CCc1ccc[nH]1 | CCc1c[c]c[nH]1 + [H] | 5.165 |
| cyano | N#Cc1ccc[nH]1 | N#Cc1c[c]c[nH]1 + [H] | 5.210 |
| benzyl | c1ccc(Cc2ccc[nH]2)cc1 | [c]1c[nH]c(Cc2ccccc2)c1 + [H] | 5.168 |
| mercapto | Sc1ccc[nH]1 | Sc1c[c]c[nH]1 + [H] | 5.170 |
| methyl | Cc1ccc[nH]1 | Cc1c[c]c[nH]1 + [H] | 5.169 |
| methoxy | COc1ccc[nH]1 | COc1c[c]c[nH]1 + [H] | 5.165 |

| substituent | molecule | product | bond dissociation enthalpy (eV) |
| --- | --- | --- | --- |
| fluoromethyl | CC(=O)CC(N)CF | CC(=O)CC([NH])CF + [H] | 4.453 |
| H | CC(=O)CCN | CC(=O)CC[NH] + [H] | 4.374 |
| 4-pyridyl | CC(=O)CC(N)c1ccncc1 | CC(=O)CC([NH])c1ccncc1 + [H] | 4.414 |
| 4-methylphenyl | CC(=O)CC(N)c1ccc(C)cc1 | CC(=O)CC([NH])c1ccc(C)cc1 + [H] | 4.430 |
| hydroxy | CC(=O)CC(N)O | CC(=O)CC([NH])O + [H] | 4.461 |
| hydroxymethyl | CC(=O)CC(N)CO | CC(=O)CC([NH])CO + [H] | 4.389 |
| tert-butyl | CC(=O)CC(N)C(C)(C)C | CC(=O)CC([NH])C(C)(C)C + [H] | 4.335 |
| carboxymethyl | CC(=O)CC(N)CC(=O)O | CC(=O)CC([NH])CC(=O)O + [H] | 4.442 |
| ethynyl | C#CC(N)CC(C)=O | C#CC([NH])CC(C)=O + [H] | 4.438 |

| substituent | molecule | product | bond dissociation enthalpy (eV) |
| --- | --- | --- | --- |
| benzyl | CN(C)CC(O)CCc1ccccc1 | CN(C)[CH]C(O)CCc1ccccc1 + [H] | 4.050 |
| fluoro | CN(C)CC(O)CF | CN(C)[CH]C(O)CF + [H] | 4.049 |
| H | CC(O)CN(C)C | CC(O)[CH]N(C)C + [H] | 4.085 |
| hydroxymethyl | CN(C)CC(O)CCO | CN(C)[CH]C(O)CCO + [H] | 4.088 |
| methoxy | COCC(O)CN(C)C | COCC(O)[CH]N(C)C + [H] | 4.026 |
| amino | CN(C)CC(O)CN | CN(C)[CH]C(O)CN + [H] | 4.058 |
| chloro | CN(C)CC(O)CCl | CN(C)[CH]C(O)CCl + [H] | 4.039 |
| formyl | CN(C)CC(O)CC=O | CN(C)[CH]C(O)CC=O + [H] | 4.100 |
| methylsulfonyl | CN(C)CC(O)CS(C)(=O)=O | CN(C)[CH]C(O)CS(C)(=O)=O + [H] | 4.090 |
| tert-butyl | CN(C)CC(O)CC(C)(C)C | CN(C)[CH]C(O)CC(C)(C)C + [H] | 4.098 |
| methyl | CCC(O)CN(C)C | CCC(O)[CH]N(C)C + [H] | 4.084 |
| hydroxy | CN(C)CC(O)CO | CN(C)[CH]C(O)CO + [H] | 4.058 |
| nitro | CN(C)CC(O)C[N+](=O)[O-] | CN(C)[CH]C(O)C[N+](=O)[O-] + [H] | 4.027 |
| aminomethyl | CN(C)CC(O)CCN | CN(C)[CH]C(O)CCN + [H] | 4.034 |
| isopropyl | CC(C)CC(O)CN(C)C | CC(C)CC(O)[CH]N(C)C + [H] | 4.083 |
| vinyl | C=CCC(O)CN(C)C | C=CCC(O)[CH]N(C)C + [H] | 4.064 |
| ethyl | CCCC(O)CN(C)C | CCCC(O)[CH]N(C)C + [H] | 4.131 |
| carboxy | CN(C)CC(O)CC(=O)O | CN(C)[CH]C(O)CC(=O)O + [H] | 4.101 |
| bromo | CN(C)CC(O)CBr | CN(C)[CH]C(O)CBr + [H] | 4.057 |
| trifluoromethyl | CN(C)CC(O)CC(F)(F)F | CN(C)[CH]C(O)CC(F)(F)F + [H] | 4.080 |
| cyano | CN(C)CC(O)CC#N | CN(C)[CH]C(O)CC#N + [H] | 4.052 |
| mercapto | CN(C)CC(O)CS | CN(C)[CH]C(O)CS + [H] | 4.060 |
| acetyl | CC(=O)CC(O)CN(C)C | CC(=O)CC(O)[CH]N(C)C + [H] | 4.083 |
| acetamido | CC(=O)NCC(O)CN(C)C | CC(=O)NCC(O)[CH]N(C)C + [H] | 4.099 |
| dimethylamino | CN(C)CC(O)CN(C)C | CN(C)[CH]C(O)CN(C)C + [H] | 3.985 |
| methylthio | CSCC(O)CN(C)C | CSCC(O)[CH]N(C)C + [H] | 4.035 |
| acetoxy | CC(=O)OCC(O)CN(C)C | CC(=O)OCC(O)[CH]N(C)C + [H] | 4.061 |
| carbamoyl | CN(C)CC(O)CC(N)=O | CN(C)[CH]C(O)CC(N)=O + [H] | 4.094 |
| methoxycarbonyl | COC(=O)CC(O)CN(C)C | COC(=O)CC(O)[CH]N(C)C + [H] | 4.025 |
| ethynyl | C#CCC(O)CN(C)C | C#CCC(O)[CH]N(C)C + [H] | 4.097 |
| phenyl | CN(C)CC(O)Cc1ccccc1 | CN(C)[CH]C(O)Cc1ccccc1 + [H] | 4.091 |
| cyclopropyl | CN(C)CC(O)CC1CC1 | CN(C)[CH]C(O)CC1CC1 + [H] | 4.058 |